Computed vibrations (isolated molecules, harmonic):

C[Si](C)(C)/C=C(\O)CCC#N, C8H15NOSi:

Harmonic vibrations (cm^-1): 17, 32, 50, 90, 129, 154, 169, 180, 188, 194, 216, 244, 251, 264, 328, 352, 378, 477, 517, 551, 624, 667, 676, 693, 705, 718, 755, 779, 807, 839, 848, 864, 864, 884, 975, 1005, 1052, 1130, 1194, 1248, 1285, 1290, 1294, 1297, 1351, 1363, 1407, 1458, 1460, 1466, 1470, 1479, 1483, 1484, 1487, 1693, 2297, 3014, 3027, 3028, 3062, 3076, 3095, 3099, 3109, 3111, 3114, 3117, 3121, 3130, 3137, 3818
Zero-point energy: 564 kJ/mol
Entropy at 298.15 K (vibrations below 60 cm^-1 counted as 60): 506.2 J/(mol K)
Rotational constants (GHz): 1.447, 0.523, 0.464

O=C[C@@H](CO)Cc1cccs1, C8H10O2S:

Harmonic vibrations (cm^-1): 26, 47, 68, 122, 149, 212, 245, 293, 317, 325, 460, 505, 525, 572, 610, 684, 689, 709, 762, 826, 847, 869, 889, 916, 932, 1035, 1053, 1074, 1093, 1101, 1142, 1165, 1215, 1233, 1273, 1304, 1336, 1383, 1396, 1400, 1421, 1443, 1485, 1488, 1508, 1583, 1768, 2926, 3008, 3022, 3032, 3078, 3112, 3207, 3226, 3257, 3814
Zero-point energy: 438 kJ/mol
Entropy at 298.15 K (vibrations below 60 cm^-1 counted as 60): 438.1 J/(mol K)
Rotational constants (GHz): 2.105, 0.495, 0.476

N#Cc1ccc(CC(=O)c2ccccc2)c2c1CCCN2, C18H16N2O:

Harmonic vibrations (cm^-1): 19, 23, 52, 73, 89, 117, 128, 151, 159, 172, 243, 284, 306, 312, 379, 403, 409, 416, 433, 453, 462, 481, 486, 529, 562, 593, 613, 624, 635, 640, 684, 700, 721, 738, 748, 769, 810, 845, 861, 864, 902, 909, 945, 949, 954, 998, 1000, 1016, 1017, 1018, 1041, 1057, 1080, 1106, 1110, 1145, 1167, 1177, 1182, 1200, 1207, 1229, 1243, 1264, 1298, 1307, 1312, 1316, 1333, 1346, 1355, 1377, 1382, 1395, 1472, 1482, 1488, 1492, 1496, 1503, 1523, 1530, 1572, 1628, 1630, 1644, 1648, 1714, 2274, 2983, 3028, 3051, 3063, 3087, 3095, 3108, 3131, 3183, 3186, 3196, 3205, 3214, 3217, 3218, 3531
Zero-point energy: 789 kJ/mol
Entropy at 298.15 K (vibrations below 60 cm^-1 counted as 60): 557.2 J/(mol K)
Rotational constants (GHz): 0.536, 0.195, 0.162

C=C[C@@H](O/C=C/OC)C(F)F, C7H10F2O2:

Harmonic vibrations (cm^-1): 37, 46, 62, 73, 96, 183, 214, 239, 266, 285, 325, 362, 394, 418, 506, 559, 618, 688, 790, 809, 889, 937, 961, 985, 999, 1022, 1077, 1126, 1172, 1184, 1185, 1206, 1219, 1260, 1311, 1322, 1331, 1346, 1350, 1404, 1419, 1471, 1478, 1502, 1517, 1695, 1719, 3017, 3028, 3082, 3115, 3146, 3162, 3183, 3202, 3220, 3241
Zero-point energy: 433 kJ/mol
Entropy at 298.15 K (vibrations below 60 cm^-1 counted as 60): 460.9 J/(mol K)
Rotational constants (GHz): 2.066, 0.492, 0.435

C=C[C@@H](O/C=C\OC)C(F)F, C7H10F2O2:

Harmonic vibrations (cm^-1): 4, 32, 59, 73, 101, 110, 180, 195, 222, 304, 340, 380, 420, 477, 534, 569, 605, 658, 713, 772, 857, 961, 968, 1003, 1023, 1046, 1097, 1115, 1138, 1156, 1166, 1184, 1196, 1237, 1292, 1312, 1325, 1359, 1388, 1424, 1434, 1450, 1489, 1505, 1514, 1696, 1751, 3019, 3026, 3086, 3116, 3157, 3161, 3183, 3187, 3222, 3259
Zero-point energy: 432 kJ/mol
Entropy at 298.15 K (vibrations below 60 cm^-1 counted as 60): 467.2 J/(mol K)
Rotational constants (GHz): 1.859, 0.552, 0.444

CC(C)C/C(O)=N/O, C5H11NO2:

Harmonic vibrations (cm^-1): 53, 72, 133, 226, 249, 254, 297, 313, 337, 398, 422, 433, 570, 642, 731, 841, 887, 922, 936, 949, 980, 982, 1130, 1156, 1204, 1245, 1255, 1309, 1337, 1379, 1385, 1410, 1426, 1465, 1490, 1493, 1501, 1512, 1515, 1731, 3028, 3030, 3044, 3047, 3100, 3104, 3110, 3112, 3116, 3743, 3874
Zero-point energy: 430 kJ/mol
Entropy at 298.15 K (vibrations below 60 cm^-1 counted as 60): 396.7 J/(mol K)
Rotational constants (GHz): 4.369, 1.053, 1.009